# Proton affinities (computed, isolated molecules, 298.15 K, ±2 kJ/mol)

## NC(=O)ON=Cn1ncnn1

ion formed: atom | proton affinity (kJ/mol)
NC(=[OH+])ON=Cn1ncnn1: O | 851.7
NC(=O)O[NH+]=Cn1ncnn1: N | 840.6
NC(=O)ON=Cn1nc[nH+]n1: N | 837.3
NC(=O)ON=Cn1ncn[nH+]1: N | 808.2
NC(=O)ON=Cn1nnc[nH+]1: N | 806.7
NC(=O)[OH+]N=Cn1ncnn1: O | 758.7

## NC(=O)Oc1cc(C(=O)O)n[nH]1

NC(=O)Oc1cc(C(=O)O)[nH+][nH]1: N | 907.8
NC(=O)Oc1cc(C(O)=[OH+])n[nH]1: O | 865.0
NC(=[OH+])Oc1cc(C(=O)O)n[nH]1: O | 798.8
NC(=O)Oc1cc(C(=O)[OH2+])n[nH]1: O | 782.4

## NC(=O)Oc1cc(F)cc(OC(F)(F)F)c1Cl

NC(=[OH+])Oc1cc(F)cc(OC(F)(F)F)c1Cl: O | 829.4
NC(=O)Oc1cc(F)cc([OH+]C(F)(F)F)c1Cl: O | 691.6

## NC(=O)Oc1cc([N+](=O)[O-])nnc1C(=O)CO

NC(=O)Oc1cc([N+](=O)[O-])n[nH+]c1C(=O)CO: N | 879.8
NC(=O)Oc1cc([N+](=O)[O-])[nH+]nc1C(=O)CO: N | 869.8
NC(=O)Oc1cc([N+](=O)[O-])nnc1C(=O)C[OH2+]: O | 793.6
NC(=[OH+])Oc1cc([N+](=O)[O-])nnc1C(=O)CO: O | 787.2

## NC(=O)Oc1cnns1

NC(=O)Oc1c[nH+]ns1: N | 904.2
NC(=O)Oc1cn[nH+]s1: N | 898.5
NC(=[OH+])Oc1cnns1: O | 783.4